Acidities of C=CCNC(=O)OCCl, calculated (isolated molecules, 298.15 K, ±0.02 eV)

ion formed: atom, deprotonation enthalpy (eV)
- C=CC[N-]C(=O)OCCl: N, 15.092